Deprotonation enthalpies, calculated (isolated molecules, 298.15 K, machine-learned potential, ±2 kJ/mol)

CC(=O)NC1CCC(C(C)(C)C)C1:

ion formed	atom	deprotonation enthalpy (kJ/mol)
CC(=O)[N-]C1CCC(C(C)(C)C)C1	N	1496
[CH2-]C(=O)NC1CCC(C(C)(C)C)C1	C	1569

CC(=O)NCN(C)C(=O)CS(C)(=O)=O:

ion formed	atom	deprotonation enthalpy (kJ/mol)
CC(=O)NCN(C)C(=O)[CH-]S(C)(=O)=O	C	1428
CC(=O)[N-]CN(C)C(=O)CS(C)(=O)=O	N	1447
[CH2-]S(=O)(=O)CC(=O)N(C)CNC(C)=O	C	1488
[CH2-]C(=O)NCN(C)C(=O)CS(C)(=O)=O	C	1506